# Proton affinities (calculated, gas phase, 298.15 K, machine-learned potential, ±0.02 eV)

## NCCOC(=O)NCN

ion formed: atom, proton affinity (eV)
- NCNC(=O)OCC[NH3+]: N, 9.949
- NCCOC(=O)NC[NH3+]: N, 9.860

## O=C(NCC(F)(F)F)OCF

- [OH+]=C(NCC(F)(F)F)OCF: O, 8.392